Computed bonds broken and formed (gas phase, 298.15 K, bond dissociation enthalpies in kcal/mol, ±0.6 kcal/mol)

N#CCC=Cc1ccc(C#N)cc1 + hydrogen bromide, Br → N#Cc1ccc(C=CBr)cc1 + acetonitrile, CC#N
Broken: C-C in N#CCC=Cc1ccc(C#N)cc1 93.7, Br-H in hydrogen bromide, Br 87.2
Formed: C-Br in N#Cc1ccc(C=CBr)cc1 79.4, C-H in acetonitrile, CC#N 96.3
ΔH = 180.9 - 175.7 = 5.2 kcal/mol

N#Cc1ccc(C=CCl)cc1 + chloromethane, CCl → CC=CCl + N#Cc1ccc(Cl)cc1
Broken: C-C in N#Cc1ccc(C=CCl)cc1 117.1, C-Cl in chloromethane, CCl 83.6
Formed: C-C in CC=CCl 103.2, C-Cl in N#Cc1ccc(Cl)cc1 96.6
ΔH = 200.7 - 199.8 = 0.9 kcal/mol